# Bond lengths and angles (computed, isolated molecules, atoms numbered as in the SMILES, hydrogens last)

## N[C@H](CCCO)c1ccncc1

| bond | length (Å) |
| --- | --- |
| N1-C2 | 1.472 |
| C2-C3 | 1.532 |
| C3-C4 | 1.529 |
| C4-C5 | 1.522 |
| C5-O6 | 1.411 |
| C2-C7 | 1.512 |
| C7:C8 | 1.390 |
| C8:C9 | 1.392 |
| C9:N10 | 1.333 |
| N10:C11 | 1.337 |
| C11:C12 | 1.387 |
| C12:C7 | 1.395 |
| N1-H13 | 1.013 |
| N1-H14 | 1.013 |
| C2-H15 | 1.092 |
| C3-H16 | 1.091 |
| C3-H17 | 1.096 |
| C4-H18 | 1.093 |
| C4-H19 | 1.093 |
| C5-H20 | 1.089 |
| C5-H21 | 1.098 |
| O6-H22 | 0.972 |
| C8-H23 | 1.082 |
| C9-H24 | 1.083 |
| C11-H25 | 1.083 |
| C12-H26 | 1.082 |

| angle | value (degrees) |
| --- | --- |
| N1-C2-C3 | 110.2 |
| N1-C2-C7 | 112.2 |
| C3-C2-C7 | 111.5 |
| C2-C3-C4 | 116.2 |
| C3-C4-C5 | 116.7 |
| C4-C5-O6 | 113.9 |
| C2-C7-C8 | 121.2 |
| C2-C7-C12 | 121.8 |
| C8-C7-C12 | 117.0 |
| C7-C8-C9 | 119.4 |
| C8-C9-N10 | 123.8 |
| C9-N10-C11 | 116.5 |
| N10-C11-C12 | 123.9 |
| C11-C12-C7 | 119.3 |

## N[C@H](CCCl)c1ccccc1

| bond | length (Å) |
| --- | --- |
| N1-C2 | 1.465 |
| C2-C3 | 1.529 |
| C3-C4 | 1.512 |
| C4-Cl5 | 1.794 |
| C2-C6 | 1.509 |
| C6:C7 | 1.396 |
| C7:C8 | 1.389 |
| C8:C9 | 1.392 |
| C9:C10 | 1.389 |
| C10:C11 | 1.392 |
| C11:C6 | 1.393 |
| N1-H12 | 1.012 |
| N1-H13 | 1.012 |
| C2-H14 | 1.095 |
| C3-H15 | 1.092 |
| C3-H16 | 1.093 |
| C4-H17 | 1.086 |
| C4-H18 | 1.085 |
| C7-H19 | 1.081 |
| C8-H20 | 1.081 |
| C9-H21 | 1.081 |
| C10-H22 | 1.081 |
| C11-H23 | 1.083 |

| angle | value (degrees) |
| --- | --- |
| N1-C2-C3 | 107.5 |
| N1-C2-C6 | 110.0 |
| C3-C2-C6 | 111.0 |
| C2-C3-C4 | 114.5 |
| C3-C4-Cl5 | 111.9 |
| C2-C6-C7 | 120.6 |
| C2-C6-C11 | 120.3 |
| C7-C6-C11 | 119.0 |
| C6-C7-C8 | 120.4 |
| C7-C8-C9 | 120.2 |
| C8-C9-C10 | 119.7 |
| C9-C10-C11 | 120.0 |
| C10-C11-C6 | 120.6 |

## N[C@H](CCF)B(O)O

| bond | length (Å) |
| --- | --- |
| N1-C2 | 1.476 |
| C2-C3 | 1.530 |
| C3-C4 | 1.508 |
| C4-F5 | 1.397 |
| C2-B6 | 1.587 |
| B6-O7 | 1.357 |
| B6-O8 | 1.362 |
| N1-H9 | 1.011 |
| N1-H10 | 1.014 |
| C2-H11 | 1.098 |
| C3-H12 | 1.093 |
| C3-H13 | 1.093 |
| C4-H14 | 1.089 |
| C4-H15 | 1.091 |
| O7-H16 | 0.967 |
| O8-H17 | 0.960 |

| angle | value (degrees) |
| --- | --- |
| N1-C2-C3 | 115.8 |
| N1-C2-B6 | 107.7 |
| C3-C2-B6 | 113.9 |
| C2-C3-C4 | 114.6 |
| C3-C4-F5 | 110.9 |
| C2-B6-O7 | 119.4 |
| C2-B6-O8 | 120.1 |
| O7-B6-O8 | 120.5 |

## N[C@H](CCF)c1ccc(Cl)cc1

| bond | length (Å) |
| --- | --- |
| N1-C2 | 1.464 |
| C2-C3 | 1.529 |
| C3-C4 | 1.507 |
| C4-F5 | 1.394 |
| C2-C6 | 1.510 |
| C6:C7 | 1.395 |
| C7:C8 | 1.389 |
| C8:C9 | 1.389 |
| C9-Cl10 | 1.732 |
| C9:C11 | 1.387 |
| C11:C12 | 1.391 |
| C12:C6 | 1.393 |
| N1-H13 | 1.012 |
| N1-H14 | 1.012 |
| C2-H15 | 1.095 |
| C3-H16 | 1.092 |
| C3-H17 | 1.093 |
| C4-H18 | 1.089 |
| C4-H19 | 1.089 |
| C7-H20 | 1.081 |
| C8-H21 | 1.080 |
| C11-H22 | 1.080 |
| C12-H23 | 1.083 |

| angle | value (degrees) |
| --- | --- |
| N1-C2-C3 | 107.7 |
| N1-C2-C6 | 109.8 |
| C3-C2-C6 | 111.4 |
| C2-C3-C4 | 113.8 |
| C3-C4-F5 | 109.8 |
| C2-C6-C7 | 120.8 |
| C2-C6-C12 | 120.4 |
| C7-C6-C12 | 118.8 |
| C6-C7-C8 | 120.8 |
| C7-C8-C9 | 119.2 |
| C8-C9-Cl10 | 119.4 |
| C8-C9-C11 | 121.1 |
| Cl10-C9-C11 | 119.5 |
| C9-C11-C12 | 119.0 |

## N[C@H](CCF)c1ccc([N+](=O)[O-])cc1

| bond | length (Å) |
| --- | --- |
| N1-C2 | 1.463 |
| C2-C3 | 1.530 |
| C3-C4 | 1.507 |
| C4-F5 | 1.393 |
| C2-C6 | 1.510 |
| C6:C7 | 1.396 |
| C7:C8 | 1.387 |
| C8:C9 | 1.387 |
| C9-N10 | 1.468 |
| N10=O11 | 1.222 |
| N10-O12 | 1.222 |
| C9:C13 | 1.385 |
| C13:C14 | 1.389 |
| C14:C6 | 1.394 |
| N1-H15 | 1.012 |
| N1-H16 | 1.012 |
| C2-H17 | 1.095 |
| C3-H18 | 1.092 |
| C3-H19 | 1.093 |
| C4-H20 | 1.088 |
| C4-H21 | 1.089 |
| C7-H22 | 1.081 |
| C8-H23 | 1.078 |
| C13-H24 | 1.078 |
| C14-H25 | 1.082 |

| angle | value (degrees) |
| --- | --- |
| N1-C2-C3 | 107.7 |
| N1-C2-C6 | 109.8 |
| C3-C2-C6 | 111.1 |
| C2-C3-C4 | 113.9 |
| C3-C4-F5 | 109.8 |
| C2-C6-C7 | 120.6 |
| C2-C6-C14 | 120.1 |
| C7-C6-C14 | 119.3 |
| C6-C7-C8 | 120.6 |
| C7-C8-C9 | 118.6 |
| C8-C9-N10 | 118.9 |
| C8-C9-C13 | 122.3 |
| N10-C9-C13 | 118.8 |
| C9-N10-O11 | 117.6 |

## N[C@H](CCO)CB(O)O

| bond | length (Å) |
| --- | --- |
| N1-C2 | 1.478 |
| C2-C3 | 1.525 |
| C3-C4 | 1.512 |
| C4-O5 | 1.423 |
| C2-C6 | 1.530 |
| C6-B7 | 1.584 |
| B7-O8 | 1.366 |
| B7-O9 | 1.359 |
| N1-H10 | 1.013 |
| N1-H11 | 1.013 |
| C2-H12 | 1.092 |
| C3-H13 | 1.093 |
| C3-H14 | 1.093 |
| C4-H15 | 1.093 |
| C4-H16 | 1.093 |
| O5-H17 | 0.958 |
| C6-H18 | 1.097 |
| C6-H19 | 1.090 |
| O8-H20 | 0.960 |
| O9-H21 | 0.976 |

| angle | value (degrees) |
| --- | --- |
| N1-C2-C3 | 107.5 |
| N1-C2-C6 | 108.3 |
| C3-C2-C6 | 112.9 |
| C2-C3-C4 | 113.9 |
| C3-C4-O5 | 108.0 |
| C2-C6-B7 | 114.4 |
| C6-B7-O8 | 118.9 |
| C6-B7-O9 | 121.9 |
| O8-B7-O9 | 119.2 |